Conformers, calculated (gas phase, atoms numbered as in the SMILES, hydrogens last, machine-learned potential, ±0.1 kcal/mol)

**C/C=C/C=C\C=C/c1ccc(OC)cc1**

conformer: shape | energy above the lowest (kcal/mol)
1: C2-C3-C4-C5 -178°; C4-C5-C6-C7 -174°; C6-C7-C8-C9 39°; C10-C11-O12-C13 -1° | 0.00
2: C2-C3-C4-C5 179°; C4-C5-C6-C7 173°; C6-C7-C8-C9 146°; C10-C11-O12-C13 0° | 0.04
3: C2-C3-C4-C5 175°; C4-C5-C6-C7 -49°; C6-C7-C8-C9 152°; C10-C11-O12-C13 -1° | 2.59
4: C2-C3-C4-C5 173°; C4-C5-C6-C7 -47°; C6-C7-C8-C9 146°; C10-C11-O12-C13 179° | 2.64

**C/C=C/C=C/C=C/c1ccco1**

1: C2-C3-C4-C5 180°; C4-C5-C6-C7 180°; C6-C7-C8-C9 180° | 0.00
2: C2-C3-C4-C5 180°; C4-C5-C6-C7 180°; C6-C7-C8-C9 0° | 1.18
3: C2-C3-C4-C5 28°; C4-C5-C6-C7 -180°; C6-C7-C8-C9 -180° | 3.20
4: C2-C3-C4-C5 -180°; C4-C5-C6-C7 22°; C6-C7-C8-C9 -179° | 3.27
5: C2-C3-C4-C5 -29°; C4-C5-C6-C7 179°; C6-C7-C8-C9 -4° | 4.40

**C/C=C/C=C\C=C\c1ccco1**

1: C2-C3-C4-C5 180°; C4-C5-C6-C7 -180°; C6-C7-C8-C9 180° | 0.00
2: C2-C3-C4-C5 180°; C4-C5-C6-C7 180°; C6-C7-C8-C9 0° | 1.26
3: C2-C3-C4-C5 41°; C4-C5-C6-C7 -175°; C6-C7-C8-C9 179° | 3.20
4: C2-C3-C4-C5 175°; C4-C5-C6-C7 -38°; C6-C7-C8-C9 178° | 3.51
5: C2-C3-C4-C5 -41°; C4-C5-C6-C7 175°; C6-C7-C8-C9 2° | 4.36

**CC/C=C/C=C/C=C/Br**

1: C1-C2-C3-C4 118°; C3-C4-C5-C6 -180°; C5-C6-C7-C8 180° | 0.00
2: C1-C2-C3-C4 0°; C3-C4-C5-C6 180°; C5-C6-C7-C8 180° | 0.10
3: C1-C2-C3-C4 121°; C3-C4-C5-C6 -178°; C5-C6-C7-C8 33° | 3.09
4: C1-C2-C3-C4 -2°; C3-C4-C5-C6 178°; C5-C6-C7-C8 -33° | 3.20
5: C1-C2-C3-C4 -120°; C3-C4-C5-C6 32°; C5-C6-C7-C8 35° | 6.01

**CC/C=C/C=C\C=C/Br**

1: C1-C2-C3-C4 -119°; C3-C4-C5-C6 180°; C5-C6-C7-C8 -180° | 0.00
2: C1-C2-C3-C4 0°; C3-C4-C5-C6 -180°; C5-C6-C7-C8 180° | 0.05
3: C1-C2-C3-C4 -120°; C3-C4-C5-C6 -42°; C5-C6-C7-C8 172° | 2.91
4: C1-C2-C3-C4 118°; C3-C4-C5-C6 -42°; C5-C6-C7-C8 172° | 2.96

**CC/C=C/C=C\C=C\Br**

1: C1-C2-C3-C4 119°; C3-C4-C5-C6 180°; C5-C6-C7-C8 180° | 0.00
2: C1-C2-C3-C4 0°; C3-C4-C5-C6 180°; C5-C6-C7-C8 -180° | 0.05
3: C1-C2-C3-C4 120°; C3-C4-C5-C6 43°; C5-C6-C7-C8 -173° | 2.93
4: C1-C2-C3-C4 118°; C3-C4-C5-C6 -175°; C5-C6-C7-C8 42° | 3.01
5: C1-C2-C3-C4 121°; C3-C4-C5-C6 175°; C5-C6-C7-C8 -42° | 3.02